Calculated proton affinities (gas phase, 298.15 K, ±2 kJ/mol):

[N-]=[N+]=NC(=O)C1CCCO1:

ion formed	atom	proton affinity (kJ/mol)
[N-]=[N+]=NC(=[OH+])C1CCCO1	O	856
[N-]=[N+]=NC(=O)C1CCC[OH+]1	O	848

[N-]=[N+]=NC1CC(CN)CO1:

ion formed	atom	proton affinity (kJ/mol)
[N-]=[N+]=NC1CC(C[NH3+])CO1	N	945

[N-]=[N+]=NC1CC(Cc2ccccc2)CO1:

ion formed	atom	proton affinity (kJ/mol)
[N-]=[N+]=NC1CC(Cc2ccccc2)C[OH+]1	O	830